**Computed bond lengths and angles (gas phase, atoms numbered as in the SMILES, hydrogens last)**

CC(=O)[C@@]12CCCC[C@@H]1CCN2C(F)F:

bond,length (Å)
C1-C2,1.509
C2=O3,1.212
C2-C4,1.538
C4-C5,1.533
C5-C6,1.525
C6-C7,1.523
C7-C8,1.524
C8-C9,1.524
C9-C10,1.530
C10-C11,1.529
C11-N12,1.476
N12-C13,1.390
C13-F14,1.380
C13-F15,1.359
C9-C4,1.540
N12-C4,1.471
C1-H16,1.091
C1-H17,1.086
C1-H18,1.087
C5-H19,1.089
C5-H20,1.092
C6-H21,1.092
C6-H22,1.090
C7-H23,1.090
C7-H24,1.093
C8-H25,1.095
C8-H26,1.092
C9-H27,1.092
C10-H28,1.088
C10-H29,1.089
C11-H30,1.089
C11-H31,1.089
C13-H32,1.088

angle,value (degrees)
C1-C2-O3,121.0
C1-C2-C4,118.1
O3-C2-C4,120.9
C2-C4-C5,111.1
C2-C4-C9,112.2
C2-C4-N12,107.1
C5-C4-C9,111.5
C5-C4-N12,113.9
C9-C4-N12,100.6
C4-C5-C6,112.5
C5-C6-C7,110.8
C6-C7-C8,110.3
C7-C8-C9,113.1
C8-C9-C10,116.4

CC(=O)[C@@]12CCCC[C@H]1CCN2C(F)F:

bond,length (Å)
C1-C2,1.510
C2=O3,1.211
C2-C4,1.544
C4-C5,1.525
C5-C6,1.534
C6-C7,1.530
C7-C8,1.531
C8-C9,1.518
C9-C10,1.522
C10-C11,1.542
C11-N12,1.488
N12-C13,1.391
C13-F14,1.387
C13-F15,1.354
C9-C4,1.531
N12-C4,1.476
C1-H16,1.086
C1-H17,1.091
C1-H18,1.087
C5-H19,1.092
C5-H20,1.091
C6-H21,1.094
C6-H22,1.090
C7-H23,1.094
C7-H24,1.090
C8-H25,1.089
C8-H26,1.091
C9-H27,1.097
C10-H28,1.087
C10-H29,1.088
C11-H30,1.088
C11-H31,1.088
C13-H32,1.086

angle,value (degrees)
C1-C2-O3,120.9
C1-C2-C4,116.3
O3-C2-C4,122.8
C2-C4-C5,109.3
C2-C4-C9,114.5
C2-C4-N12,103.1
C5-C4-C9,108.9
C5-C4-N12,118.1
C9-C4-N12,103.0
C4-C5-C6,108.1
C5-C6-C7,112.4
C6-C7-C8,112.3
C7-C8-C9,108.5
C8-C9-C10,120.8

O=C(CS)C(=O)Cc1ccncc1:

bond,length (Å)
O1=C2,1.210
C2-C3,1.499
C3-S4,1.817
C2-C5,1.538
C5=O6,1.208
C5-C7,1.511
C7-C8,1.508
C8:C9,1.392
C9:C10,1.389
C10:N11,1.336
N11:C12,1.335
C12:C13,1.390
C13:C8,1.391
C3-H14,1.087
C3-H15,1.085
S4-H16,1.339
C7-H17,1.087
C7-H18,1.089
C9-H19,1.082
C10-H20,1.082
C12-H21,1.082
C13-H22,1.081

angle,value (degrees)
O1-C2-C3,124.0
O1-C2-C5,119.7
C3-C2-C5,116.3
C2-C3-S4,107.0
C2-C5-O6,119.5
C2-C5-C7,116.1
O6-C5-C7,124.4
C5-C7-C8,108.6
C7-C8-C9,120.5
C7-C8-C13,121.8
C9-C8-C13,117.6
C8-C9-C10,119.1
C9-C10-N11,123.8
C10-N11-C12,116.7

NNc1cc(S(=O)(=O)[C@@H](c2cnncn2)S(N)(=O)=O)[nH]c1O:

bond,length (Å)
N1-N2,1.436
N2-C3,1.411
C3:C4,1.400
C4:C5,1.391
C5-S6,1.703
S6=O7,1.433
S6=O8,1.428
S6-C9,1.857
C9-C10,1.501
C10:C11,1.406
C11:N12,1.323
N12:N13,1.338
N13:C14,1.325
C14:N15,1.340
C9-S16,1.795
S16-N17,1.635
S16=O18,1.427
S16=O19,1.422
C5:N20,1.383
N20:C21,1.349
C21-O22,1.334
C21:C3,1.392
N15:C10,1.322
N1-H23,1.018
N1-H24,1.010
N2-H25,1.013
C4-H26,1.077
C9-H27,1.091
C11-H28,1.079
C14-H29,1.081
N17-H30,1.011
N17-H31,1.013
N20-H32,1.006
O22-H33,0.980

angle,value (degrees)
N1-N2-C3,110.2
N2-C3-C4,128.5
N2-C3-C21,124.6
C4-C3-C21,107.0
C3-C4-C5,107.4
C4-C5-S6,126.2
C4-C5-N20,107.7
S6-C5-N20,119.8
C5-S6-O7,108.2
C5-S6-O8,109.2
C5-S6-C9,103.5
O7-S6-O8,122.2
O7-S6-C9,107.0
O8-S6-C9,105.0